## Bond lengths and angles, calculated (isolated molecules, atoms numbered as in the SMILES, hydrogens last)

### CNC[C@H](CCc1cncc(CN)c1)[C@H]1CCc2cscc21

| bond | length (Å) |
| --- | --- |
| C1-N2 | 1.455 |
| N2-C3 | 1.454 |
| C3-C4 | 1.524 |
| C4-C5 | 1.533 |
| C5-C6 | 1.537 |
| C6-C7 | 1.507 |
| C7:C8 | 1.395 |
| C8:N9 | 1.335 |
| N9:C10 | 1.335 |
| C10:C11 | 1.394 |
| C11-C12 | 1.506 |
| C12-N13 | 1.460 |
| C11:C14 | 1.390 |
| C4-C15 | 1.545 |
| C15-C16 | 1.552 |
| C16-C17 | 1.546 |
| C17-C18 | 1.502 |
| C18:C19 | 1.363 |
| C19:S20 | 1.720 |
| S20:C21 | 1.718 |
| C21:C22 | 1.364 |
| C14:C7 | 1.391 |
| C22-C15 | 1.505 |
| C22:C18 | 1.422 |

| angle | value (degrees) |
| --- | --- |
| C1-N2-C3 | 111.2 |
| N2-C3-C4 | 112.7 |
| C3-C4-C5 | 113.2 |
| C3-C4-C15 | 112.7 |
| C5-C4-C15 | 109.0 |
| C4-C5-C6 | 115.8 |
| C5-C6-C7 | 114.7 |
| C6-C7-C8 | 120.6 |
| C6-C7-C14 | 122.7 |
| C8-C7-C14 | 116.7 |
| C7-C8-N9 | 124.4 |
| C8-N9-C10 | 117.4 |
| N9-C10-C11 | 123.6 |
| C10-C11-C12 | 121.2 |

### CNC[C@H](CSC(F)F)c1nc(F)ncc1Br

| bond | length (Å) |
| --- | --- |
| C1-N2 | 1.453 |
| N2-C3 | 1.450 |
| C3-C4 | 1.536 |
| C4-C5 | 1.525 |
| C5-S6 | 1.812 |
| S6-C7 | 1.785 |
| C7-F8 | 1.361 |
| C7-F9 | 1.356 |
| C4-C10 | 1.503 |
| C10:N11 | 1.341 |
| N11:C12 | 1.315 |
| C12-F13 | 1.320 |
| C12:N14 | 1.316 |
| N14:C15 | 1.333 |
| C15:C16 | 1.387 |
| C16-Br17 | 1.880 |
| C16:C10 | 1.396 |

| angle | value (degrees) |
| --- | --- |
| C1-N2-C3 | 111.8 |
| N2-C3-C4 | 112.2 |
| C3-C4-C5 | 110.9 |
| C3-C4-C10 | 110.1 |
| C5-C4-C10 | 111.7 |
| C4-C5-S6 | 113.9 |
| C5-S6-C7 | 100.1 |
| S6-C7-F8 | 112.9 |
| S6-C7-F9 | 112.2 |
| F8-C7-F9 | 105.6 |
| C4-C10-N11 | 117.2 |
| C4-C10-C16 | 123.6 |
| N11-C10-C16 | 119.2 |
| C10-N11-C12 | 116.7 |

### CNC[C@H](NN)c1nnnn1C[C@H](C(C)=O)c1nnns1

| bond | length (Å) |
| --- | --- |
| C1-N2 | 1.458 |
| N2-C3 | 1.456 |
| C3-C4 | 1.530 |
| C4-N5 | 1.456 |
| N5-N6 | 1.426 |
| C4-C7 | 1.494 |
| C7:N8 | 1.318 |
| N8:N9 | 1.353 |
| N9:N10 | 1.289 |
| N10:N11 | 1.347 |
| N11-C12 | 1.452 |
| C12-C13 | 1.532 |
| C13-C14 | 1.527 |
| C14-C15 | 1.502 |
| C14=O16 | 1.209 |
| C13-C17 | 1.497 |
| C17:N18 | 1.312 |
| N18:N19 | 1.358 |
| N19:N20 | 1.279 |
| N20:S21 | 1.668 |
| N11:C7 | 1.343 |
| S21:C17 | 1.695 |

| angle | value (degrees) |
| --- | --- |
| C1-N2-C3 | 114.1 |
| N2-C3-C4 | 113.8 |
| C3-C4-N5 | 111.3 |
| C3-C4-C7 | 111.0 |
| N5-C4-C7 | 110.6 |
| C4-N5-N6 | 109.2 |
| C4-C7-N8 | 123.3 |
| C4-C7-N11 | 128.4 |
| N8-C7-N11 | 108.2 |
| C7-N8-N9 | 106.3 |
| N8-N9-N10 | 110.6 |
| N9-N10-N11 | 106.9 |
| N10-N11-C12 | 119.7 |
| N10-N11-C7 | 108.0 |